## Reaction enthalpies from bond strengths (calculated, gas phase, 298.15 K, bond dissociation enthalpies in kJ/mol, ±2 kJ/mol)

COC(=O)OCCCO + C -> CCOC(=O)OCCCO + [H][H]; broken C-H in COC(=O)OCCCO 418.8, C-H in C 438.0; formed C-C in CCOC(=O)OCCCO 371.6, H-H in [H][H] 435.4; ΔH 856.8 - 807.0 = 49.8 kJ/mol

COC(=O)OCCCl + OO -> OCCl + COC(=O)OCO; broken C-C in COC(=O)OCCCl 367.9, O-O in OO 209.5; formed C-O in OCCl 395.7, C-O in COC(=O)OCO 424.1; ΔH 577.4 - 819.8 = -242.4 kJ/mol